Reaction energies, computed (gas phase, 298.15 K, machine-learned potential, ±0.9 kcal/mol):

reaction	type	heat of reaction (kcal/mol)
C[Si](C)(C)C12CCCCSC1CS(=O)CC2 + water, O ⇌ C[Si](C)(C)C12CCCCSC1CSCC2 + hydrogen peroxide, OO	reverse of the oxidation of the sulfur atom with hydrogen peroxide	51.7
C[Si](C)(C)C12CCCC(Cl)SC1CSCC2 + hydrogen chloride, Cl ⇌ C[Si](C)(C)C12CCCCSC1CSCC2 + chlorine, ClCl	reverse of the chlorination of a saturated carbon	28.5
C[Si](C)(C)C12CCSCC1SCCC(Cl)C2 + hydrogen chloride, Cl ⇌ C[Si](C)(C)C12CCCCSC1CSCC2 + chlorine, ClCl	reverse of the chlorination of a saturated carbon	29.9
C[Si](C)(C)C12CCCCS(=O)C1CSCC2 + water, O ⇌ C[Si](C)(C)C12CCCCSC1CSCC2 + hydrogen peroxide, OO	reverse of the oxidation of the sulfur atom with hydrogen peroxide	49.4
CC(=O)C(C[N+](=O)[O-])C(=O)O + CC(=O)OCN ⇌ CC(=O)OCNC(=O)C(C[N+](=O)[O-])C(C)=O + water, O	reverse of the hydrolysis of the C(=O)-N bond	-5.5
CC(=O)OCNC(=O)CC[N+](=O)[O-] + acetone, CC(C)=O ⇌ CC(=O)OCNC(=O)C(C[N+](=O)[O-])C(C)=O + methane, C	reverse of the exchange of groups with methane	-1.1
CC(=O)OCNC(=O)C(C[N+](=O)[O-])C(C)O ⇌ CC(=O)OCNC(=O)C(C[N+](=O)[O-])C(C)=O + hydrogen, [H][H]	reverse of the hydrogenation of the C=O bond	18.8
CC(=O)OCNC(=O)C(C[N+](=O)[O-])C(C)(O)C#N ⇌ CC(=O)OCNC(=O)C(C[N+](=O)[O-])C(C)=O + hydrogen cyanide, C#N	reverse of the addition of hydrogen cyanide to the carbonyl group	10.4
CC(=O)C(C[N+](=O)[O-])C(=O)NCOC(=O)CCl + hydrogen chloride, Cl ⇌ CC(=O)OCNC(=O)C(C[N+](=O)[O-])C(C)=O + chlorine, ClCl	reverse of the chlorination of a saturated carbon	20.4
CC(=O)OCNC(=O)C(C[N+](=O)[O-])C(C)=NO + water, O ⇌ CC(=O)OCNC(=O)C(C[N+](=O)[O-])C(C)=O + hydroxylamine, NO	reverse of the oxime formation	12.5
CC(=O)C(C[N+](=O)[O-])C(=O)NCO + acetic acid, CC(=O)O ⇌ CC(=O)OCNC(=O)C(C[N+](=O)[O-])C(C)=O + water, O	reverse of the hydrolysis of the C(=O)-O bond	-1.5
CC(=O)OCNC(=O)C(C(C)=O)C(Cl)[N+](=O)[O-] + hydrogen chloride, Cl ⇌ CC(=O)OCNC(=O)C(C[N+](=O)[O-])C(C)=O + chlorine, ClCl	reverse of the chlorination of a saturated carbon	22.9
Fc1oncc1Cl + hydrogen chloride, Cl ⇌ Fc1ccno1 + chlorine, ClCl	reverse of the chlorination of the aromatic ring	22.3
O=[N+]([O-])c1cnoc1F + water, O ⇌ Fc1ccno1 + nitric acid, O[N+](=O)[O-]	reverse of the nitration of the aromatic ring with nitric acid	20.8
O=[N+]([O-])c1cc(F)on1 + water, O ⇌ Fc1ccno1 + nitric acid, O[N+](=O)[O-]	reverse of the nitration of the aromatic ring with nitric acid	20.4
Fc1cc(Cl)no1 + hydrogen chloride, Cl ⇌ Fc1ccno1 + chlorine, ClCl	reverse of the chlorination of the aromatic ring	26.0
CN(C)CNS(=O)(=O)CC(Cl)c1ccccc1 + hydrogen chloride, Cl ⇌ CN(C)CNS(=O)(=O)CCc1ccccc1 + chlorine, ClCl	reverse of the chlorination of a saturated carbon	28.8
ethylbenzene, CCc1ccccc1 + CN(C)CNS(C)(=O)=O ⇌ CN(C)CNS(=O)(=O)CCc1ccccc1 + methane, C	reverse of the exchange of groups with methane	-4.3
CN(C)CNS(=O)(=O)CCc1ccccc1[N+](=O)[O-] + water, O ⇌ CN(C)CNS(=O)(=O)CCc1ccccc1 + nitric acid, O[N+](=O)[O-]	reverse of the nitration of the aromatic ring with nitric acid	27.7
CN(C)CNS(=O)(=O)CCc1ccc(Cl)cc1 + hydrogen chloride, Cl ⇌ CN(C)CNS(=O)(=O)CCc1ccccc1 + chlorine, ClCl	reverse of the chlorination of the aromatic ring	28.5
CCS(=O)(=O)NCN(C)C + toluene, Cc1ccccc1 ⇌ CN(C)CNS(=O)(=O)CCc1ccccc1 + methane, C	reverse of the exchange of groups with methane	-2.7
CN(C)CNS(=O)(=O)C(Cl)Cc1ccccc1 + hydrogen chloride, Cl ⇌ CN(C)CNS(=O)(=O)CCc1ccccc1 + chlorine, ClCl	reverse of the chlorination of a saturated carbon	26.4
CN(C)CNS(=O)(=O)CCc1cccc([N+](=O)[O-])c1 + water, O ⇌ CN(C)CNS(=O)(=O)CCc1ccccc1 + nitric acid, O[N+](=O)[O-]	reverse of the nitration of the aromatic ring with nitric acid	31.4
CN(C)CNS(=O)(=O)CCc1ccccc1Cl + hydrogen chloride, Cl ⇌ CN(C)CNS(=O)(=O)CCc1ccccc1 + chlorine, ClCl	reverse of the chlorination of the aromatic ring	29.7
CC(C)(C)C(CN)C(Cl)CO + hydrogen chloride, Cl ⇌ CC(C)(C)C(CN)CCO + chlorine, ClCl	reverse of the chlorination of a saturated carbon	29.4
C=CC(CN)C(C)(C)C + water, O ⇌ CC(C)(C)C(CN)CCO	reverse of the loss of water	-9.0
CC(C)(C)C(CN)CC=O + hydrogen, [H][H] ⇌ CC(C)(C)C(CN)CCO	reverse of the loss of hydrogen from the alcohol	-17.4
CCC(CN)C(C)(C)C + methanol, CO ⇌ CC(C)(C)C(CN)CCO + methane, C	reverse of the exchange of groups with methane	-9.7
CC(C)(C)C(CCO)C(N)Cl + hydrogen chloride, Cl ⇌ CC(C)(C)C(CN)CCO + chlorine, ClCl	reverse of the chlorination of a saturated carbon	32.7
O=[N+]([O-])c1cccc(OC2NC2CCO)c1 + water, O ⇌ OCCC1NC1Oc1ccccc1 + nitric acid, O[N+](=O)[O-]	reverse of the nitration of the aromatic ring with nitric acid	29.6
CC1NC1Oc1ccccc1 + ethanol, CCO ⇌ OCCC1NC1Oc1ccccc1 + methane, C	reverse of the exchange of groups with methane	-4.3
O=[N+]([O-])c1ccc(OC2NC2CCO)cc1 + water, O ⇌ OCCC1NC1Oc1ccccc1 + nitric acid, O[N+](=O)[O-]	reverse of the nitration of the aromatic ring with nitric acid	30.0
OCCC1NC1(Cl)Oc1ccccc1 + hydrogen chloride, Cl ⇌ OCCC1NC1Oc1ccccc1 + chlorine, ClCl	reverse of the chlorination of a saturated carbon	28.6
OCC(Cl)C1NC1Oc1ccccc1 + hydrogen chloride, Cl ⇌ OCCC1NC1Oc1ccccc1 + chlorine, ClCl	reverse of the chlorination of a saturated carbon	30.5
O=CCC1NC1Oc1ccccc1 + hydrogen, [H][H] ⇌ OCCC1NC1Oc1ccccc1	reverse of the loss of hydrogen from the alcohol	-18.7
CCC1NC1Oc1ccccc1 + methanol, CO ⇌ OCCC1NC1Oc1ccccc1 + methane, C	reverse of the exchange of groups with methane	-7.1
C=CC1NC1Oc1ccccc1 + water, O ⇌ OCCC1NC1Oc1ccccc1	reverse of the loss of water	-10.8
NC(=O)c1coc(SCCl)n1 + hydrogen chloride, Cl ⇌ CSc1nc(C(N)=O)co1 + chlorine, ClCl	reverse of the chlorination of a saturated carbon	24.6
CSc1nc(C(=O)O)co1 + ammonia, N ⇌ CSc1nc(C(N)=O)co1 + water, O	reverse of the hydrolysis of the C(=O)-N bond	-4.6
CSc1nc(C(N)=O)c([N+](=O)[O-])o1 + water, O ⇌ CSc1nc(C(N)=O)co1 + nitric acid, O[N+](=O)[O-]	reverse of the nitration of the aromatic ring with nitric acid	16.7
CS(=O)c1nc(C(N)=O)co1 + water, O ⇌ CSc1nc(C(N)=O)co1 + hydrogen peroxide, OO	reverse of the oxidation of the sulfur atom with hydrogen peroxide	42.3
CSc1nc(C)co1 + formamide, NC=O ⇌ CSc1nc(C(N)=O)co1 + methane, C	reverse of the exchange of groups with methane	-9.2
CSc1nc(C(N)=O)c(Cl)o1 + hydrogen chloride, Cl ⇌ CSc1nc(C(N)=O)co1 + chlorine, ClCl	reverse of the chlorination of the aromatic ring	24.0
toluene, Cc1ccccc1 + O=CN1CC1OC(F)(F)F ⇌ O=C(c1ccccc1)N1CC1OC(F)(F)F + methane, C	reverse of the exchange of groups with methane	-10.6
O=C(c1ccccc1)N1CC1(Cl)OC(F)(F)F + hydrogen chloride, Cl ⇌ O=C(c1ccccc1)N1CC1OC(F)(F)F + chlorine, ClCl	reverse of the chlorination of a saturated carbon	25.8
O=C(c1ccc(Cl)cc1)N1CC1OC(F)(F)F + hydrogen chloride, Cl ⇌ O=C(c1ccccc1)N1CC1OC(F)(F)F + chlorine, ClCl	reverse of the chlorination of the aromatic ring	29.2
O=C(c1cccc([N+](=O)[O-])c1)N1CC1OC(F)(F)F + water, O ⇌ O=C(c1ccccc1)N1CC1OC(F)(F)F + nitric acid, O[N+](=O)[O-]	reverse of the nitration of the aromatic ring with nitric acid	29.2
O=C(c1ccccc1Cl)N1CC1OC(F)(F)F + hydrogen chloride, Cl ⇌ O=C(c1ccccc1)N1CC1OC(F)(F)F + chlorine, ClCl	reverse of the chlorination of the aromatic ring	25.3
O=C(c1ccc([N+](=O)[O-])cc1)N1CC1OC(F)(F)F + water, O ⇌ O=C(c1ccccc1)N1CC1OC(F)(F)F + nitric acid, O[N+](=O)[O-]	reverse of the nitration of the aromatic ring with nitric acid	28.9
O=C(c1ccccc1)N1C(Cl)C1OC(F)(F)F + hydrogen chloride, Cl ⇌ O=C(c1ccccc1)N1CC1OC(F)(F)F + chlorine, ClCl	reverse of the chlorination of a saturated carbon	25.7